Calculated positions (Å), a relaxed molecule. Atoms in the order of the SMILES, hydrogens last

C1: at (1.808, 0.553, 1.034)
S2: at (0.629, 1.667, 0.251)
C3: at (-0.010, 0.583, -1.046)
C4: at (-0.868, -0.492, -0.456)
O5: at (-0.486, -1.497, 0.096)
O6: at (-2.171, -0.192, -0.587)
O7: at (-2.984, -1.195, 0.044)
H8: at (1.307, -0.315, 1.454)
H9: at (2.275, 1.124, 1.832)
H10: at (2.569, 0.241, 0.323)
H11: at (0.811, 0.122, -1.591)
H12: at (-0.594, 1.209, -1.716)
H13: at (-2.287, -1.808, 0.361)

SMILES: CSCC(=O)OO